Deprotonation enthalpies of CC(=O)CSSCCF, computed (isolated molecules, 298.15 K, ±0.5 kcal/mol)

{"ion_formed": "CC(=O)[CH-]SSCCF", "atom": "C", "deprotonation_enthalpy_kcal_per_mol": 342.3}
{"ion_formed": "[CH2-]C(=O)CSSCCF", "atom": "C", "deprotonation_enthalpy_kcal_per_mol": 353.3}